Computed proton affinities (gas phase, 298.15 K, ±0.02 eV)

**C=C(C=CC#CC)N(C)C**

ion formed: atom | proton affinity (eV)
C=C(C=CC#CC)[NH+](C)C: N | 9.967

**C=C(C=CC#N)C(=O)OC**

C=C(C=CC#[NH+])C(=O)OC: N | 8.551
C=C(C=CC#N)C(=[OH+])OC: O | 8.441
C=C(C=CC#N)C(=O)[OH+]C: O | 7.751

**C=C(C=CC#N)CO**

C=C(C=CC#[NH+])CO: N | 8.541
C=C(C=CC#N)C[OH2+]: O | 8.404

**C=C(C=CC#N)c1ccc(C(F)(F)F)cc1**

C=C(C=CC#[NH+])c1ccc(C(F)(F)F)cc1: N | 8.572

**C=C(C=CC(C)(C)C)B(O)O**

C=C(C=CC(C)(C)C)B(O)[OH2+]: O | 8.037

**C=C(C=CC(C)(C)C)C(=O)O**

C=C(C=CC(C)(C)C)C(O)=[OH+]: O | 8.677